## Calculated reaction enthalpies from bond strengths (gas phase, 298.15 K, bond dissociation enthalpies in kcal/mol, from a machine-learned potential, ±0.6 kcal/mol)

COc1ccc(C=CC=CP(C)C)cc1 + hydrogen ([H][H]) → C=CC=CP(C)C + anisole (COc1ccccc1): ΔH -1.9 kcal/mol
  broken: C-C in COc1ccc(C=CC=CP(C)C)cc1 119.6, H-H in hydrogen ([H][H]) 104.1
  formed: C-H in C=CC=CP(C)C 111.9, C-H in anisole (COc1ccccc1) 113.7